Computed isomers (isolated molecules, 298.15 K)

**C13H16FN (±0.2 kcal/mol)**

isomer: ΔH relative to the lowest isomer listed (kcal/mol)
CN(/C=C\c1ccc(F)cc1)CC1CC1: 4.6
CN(/C=C/c1ccc(F)cc1)CC1CC1: 0.0

**C10H16ClF3N2O6S (±0.3 kcal/mol)**

CO/N=C\N1CC[C@@](Cl)(OC(F)(F)F)[C@H](C(O)(O)S(C)(=O)=O)C1: 3.4
CO/N=C\N1CC[C@@](Cl)(OC(F)(F)F)[C@@H](C(O)(O)S(C)(=O)=O)C1: 2.7
CO/N=C/N1CC[C@@](Cl)(OC(F)(F)F)[C@@H](C(O)(O)S(C)(=O)=O)C1: 0.1
CO/N=C/N1CC[C@@](Cl)(OC(F)(F)F)[C@H](C(O)(O)S(C)(=O)=O)C1: 0.0

**C15H15NO2 (±0.3 kcal/mol)**

C#CC[C@@H]1CCC=C[C@@H]1c1ccc([N+](=O)[O-])cc1: 1.1
C#CC[C@@H]1CCC=C[C@H]1c1ccc([N+](=O)[O-])cc1: 0.0

**C9H9F3O2 (±0.2 kcal/mol)**

CC(=O)[C@H]1C=C[C@@H](OC(F)(F)F)C=C1: 0.0
CC(=O)[C@H]1C=C[C@H](OC(F)(F)F)C=C1: 0.3

**C9H10BFO4 (±0.7 kcal/mol)**

O=C(O)[C@@H](CB(O)O)c1ccc(F)cc1: 0.0
O=C(Cc1ccc(F)cc1)OCB(O)O: 11.8

**C13H18OS (±0.2 kcal/mol)**

CC(C)(C)[C@@H]1CC[C@H](c2cccs2)C1=O: 0.0
CC(C)(C)[C@@H]1CC[C@@H](c2cccs2)C1=O: 0.5

**C12H20N2O (±0.2 kcal/mol)**

CC(C)[C@@H]1C[C@@H](O)N[C@@H]2CCC[C@@]21C#N: 0.0
CC(C)[C@@H]1C[C@H](O)N[C@H]2CCC[C@@]21C#N: 5.9
CC(C)[C@@H]1C[C@H](O)N[C@@H]2CCC[C@]21C#N: 0.4
CC(C)[C@@H]1C[C@@H](O)N[C@H]2CCC[C@]21C#N: 1.7

**C6H9NS (±0.18 kcal/mol)**

CC#C[C@@H]1C[N@@]1SC: 0.0
CC#C[C@@H]1C[N@]1SC: 0.5